# Conformers, calculated (isolated molecules, atoms numbered as in the SMILES, hydrogens last, ±0.1 kcal/mol)

## NCC[C@H](N)Oc1ccccc1

| conformer | shape | relative energy (kcal/mol) |
| --- | --- | --- |
| 1 | H13-N1-C2-C3 -79°; N1-C2-C3-C4 53°; C2-C3-C4-N5 175°; C3-C4-N5-H20 -179°; C3-C4-O6-C7 -166° | 0.00 |
| 2 | H13-N1-C2-C3 80°; N1-C2-C3-C4 -52°; C2-C3-C4-N5 -52°; C3-C4-N5-H20 -58°; C3-C4-O6-C7 -167° | 0.16 |
| 3 | H13-N1-C2-C3 177°; N1-C2-C3-C4 -66°; C2-C3-C4-N5 70°; C3-C4-N5-H20 -54°; C3-C4-O6-C7 -79°; hydrogen bond N5-H···N1 2.17 Å | 0.24 |
| 4 | H13-N1-C2-C3 83°; N1-C2-C3-C4 -57°; C2-C3-C4-N5 -65°; C3-C4-N5-H20 -60°; C3-C4-O6-C7 -83° | 0.37 |
| 5 | H13-N1-C2-C3 67°; N1-C2-C3-C4 73°; C2-C3-C4-N5 -68°; C3-C4-N5-H20 -179°; C3-C4-O6-C7 -168° | 0.56 |

## NCC[C@H](N)[N+](=O)[O-]

| conformer | shape | relative energy (kcal/mol) |
| --- | --- | --- |
| 1 | H9-N1-C2-C3 -70°; N1-C2-C3-C4 -65°; C2-C3-C4-N5 68°; C3-C4-N5-H16 -51°; C3-C4-N6-O7 116°; hydrogen bond N5-H···N1 2.17 Å | 0.00 |
| 2 | H9-N1-C2-C3 -84°; N1-C2-C3-C4 57°; C2-C3-C4-N5 176°; C3-C4-N5-H16 -61°; C3-C4-N6-O7 -95° | 0.32 |
| 3 | H9-N1-C2-C3 -72°; N1-C2-C3-C4 -63°; C2-C3-C4-N5 -70°; C3-C4-N5-H16 -65°; C3-C4-N6-O7 -78° | 0.59 |
| 4 | H9-N1-C2-C3 -69°; N1-C2-C3-C4 75°; C2-C3-C4-N5 -65°; C3-C4-N5-H16 -177°; C3-C4-N6-O7 -78° | 1.04 |
| 5 | H9-N1-C2-C3 69°; N1-C2-C3-C4 177°; C2-C3-C4-N5 179°; C3-C4-N5-H16 -59°; C3-C4-N6-O7 74° | 2.06 |

## NCCc1ccc(F)cc1

| conformer | shape | relative energy (kcal/mol) |
| --- | --- | --- |
| 1 | H11-N1-C2-C3 -65°; N1-C2-C3-C4 63°; C2-C3-C4-C5 -98° | 0.00 |
| 2 | H11-N1-C2-C3 61°; N1-C2-C3-C4 61°; C2-C3-C4-C5 -104° | 0.41 |
| 3 | H11-N1-C2-C3 -65°; N1-C2-C3-C4 -179°; C2-C3-C4-C5 -90° | 0.84 |
| 4 | H11-N1-C2-C3 59°; N1-C2-C3-C4 180°; C2-C3-C4-C5 -88° | 0.85 |
| 5 | H11-N1-C2-C3 170°; N1-C2-C3-C4 -71°; C2-C3-C4-C5 -101° | 1.57 |

## Nc1ccc([C@H](N)CC2CC2)cc1

| conformer | shape | relative energy (kcal/mol) |
| --- | --- | --- |
| 1 | H14-N1-C2-C3 -27°; C4-C5-C6-N7 -137°; C5-C6-N7-H19 60°; C5-C6-C8-C9 -174°; C6-C8-C9-C10 -159° | 0.00 |
| 2 | H14-N1-C2-C3 27°; C4-C5-C6-N7 -135°; C5-C6-N7-H19 60°; C5-C6-C8-C9 -61°; C6-C8-C9-C10 -153° | 0.00 |
| 3 | H14-N1-C2-C3 27°; C4-C5-C6-N7 46°; C5-C6-N7-H19 60°; C5-C6-C8-C9 -62°; C6-C8-C9-C10 -153° | 0.00 |
| 4 | H14-N1-C2-C3 156°; C4-C5-C6-N7 -137°; C5-C6-N7-H19 60°; C5-C6-C8-C9 -64°; C6-C8-C9-C10 86° | 0.10 |
| 5 | H14-N1-C2-C3 26°; C4-C5-C6-N7 -124°; C5-C6-N7-H19 -65°; C5-C6-C8-C9 -57°; C6-C8-C9-C10 -151° | 0.69 |

## Nc1ccc([C@H](N)CC2CCC2)cc1

| conformer | shape | relative energy (kcal/mol) |
| --- | --- | --- |
| 1 | H15-N1-C2-C3 156°; C4-C5-C6-N7 -134°; C5-C6-N7-H20 61°; C5-C6-C8-C9 -62°; C6-C8-C9-C10 -66° | 0.00 |
| 2 | H15-N1-C2-C3 156°; C4-C5-C6-N7 51°; C5-C6-N7-H20 176°; C5-C6-C8-C9 -62°; C6-C8-C9-C10 77° | 0.23 |
| 3 | H15-N1-C2-C3 -156°; C4-C5-C6-N7 -137°; C5-C6-N7-H20 173°; C5-C6-C8-C9 -177°; C6-C8-C9-C10 63° | 0.59 |
| 4 | H15-N1-C2-C3 -156°; C4-C5-C6-N7 61°; C5-C6-N7-H20 50°; C5-C6-C8-C9 -57°; C6-C8-C9-C10 -170° | 0.69 |
| 5 | H15-N1-C2-C3 27°; C4-C5-C6-N7 -124°; C5-C6-N7-H20 -68°; C5-C6-C8-C9 -57°; C6-C8-C9-C10 -176° | 0.98 |

## Nc1ccc([C@H](N)CCCO)cc1

| conformer | shape | relative energy (kcal/mol) |
| --- | --- | --- |
| 1 | H14-N1-C2-C3 -156°; C4-C5-C6-N7 -130°; C5-C6-N7-H19 145°; C5-C6-C8-C9 -171°; C6-C8-C9-C10 -59°; hydrogen bond O11-H···N7 2.08 Å | 0.00 |
| 2 | H14-N1-C2-C3 156°; C4-C5-C6-N7 -129°; C5-C6-N7-H19 179°; C5-C6-C8-C9 -57°; C6-C8-C9-C10 -61° | 0.28 |
| 3 | H14-N1-C2-C3 -27°; C4-C5-C6-N7 -132°; C5-C6-N7-H19 176°; C5-C6-C8-C9 -62°; C6-C8-C9-C10 -177° | 0.31 |
| 4 | H14-N1-C2-C3 -156°; C4-C5-C6-N7 48°; C5-C6-N7-H19 176°; C5-C6-C8-C9 -63°; C6-C8-C9-C10 180° | 0.38 |
| 5 | H14-N1-C2-C3 27°; C4-C5-C6-N7 -137°; C5-C6-N7-H19 171°; C5-C6-C8-C9 -178°; C6-C8-C9-C10 176° | 0.69 |